Computed conformers of C[C@@H]1Cc2cnnnc2S[C@@H]1[C@H](Cl)CCl (gas phase, atoms numbered as in the SMILES, hydrogens last, machine-learned potential, ±0.1 kcal/mol)

{"conformer": "1", "shape": "S10-C11-C12-Cl13 -56°; C11-C12-C14-Cl15 -57°", "delta_e_kcal_per_mol": 0.00}
{"conformer": "2", "shape": "S10-C11-C12-Cl13 -180°; C11-C12-C14-Cl15 54°", "delta_e_kcal_per_mol": 0.09}
{"conformer": "3", "shape": "S10-C11-C12-Cl13 173°; C11-C12-C14-Cl15 -89°", "delta_e_kcal_per_mol": 0.88}
{"conformer": "4", "shape": "S10-C11-C12-Cl13 78°; C11-C12-C14-Cl15 -167°", "delta_e_kcal_per_mol": 1.71}